Calculated dissociation curves (gas phase, molecules kept rigid in the shapes that they have in contact, zero with the same shapes far apart, machine-learned potential, ±0.4 kJ/mol)

C=CCC1=CC1 and OC=O, C···H

distance (Å): energy (kJ/mol)
- 1.93: -13
- 2.13: -21
- 2.33: -23
- 2.53: -22
- 2.73: -20
- 3.03: -16
- 3.33: -13
- 3.83: -9
- 4.33: -6
- 5.33: -2
- 6.33: -1
- 8.33: 0

COCC#N and Br, N···Br

- 3.11: -9
- 3.31: -17
- 3.51: -19
- 3.71: -18
- 3.91: -16
- 4.21: -13
- 4.51: -10
- 5.01: -6
- 5.51: -4
- 6.51: -2
- 7.51: -1
- 9.51: -1